Conformers, calculated (gas phase, atoms numbered as in the SMILES, hydrogens last, ±0.1 kcal/mol)

CO[C@@]12CCN[C@@H]1CCC[C@@H]2S(=O)(=O)Nc1ccncc1:

conformer: shape, energy above the lowest (kcal/mol)
1: C1-O2-C3-C4 53°; C10-C11-S12-O13 54°; C11-S12-N15-C16 -55°; S12-N15-C16-C17 152°, 0.00
2: C1-O2-C3-C4 53°; C10-C11-S12-O13 168°; C11-S12-N15-C16 56°; S12-N15-C16-C17 33°, 0.13
3: C1-O2-C3-C4 -163°; C10-C11-S12-O13 -64°; C11-S12-N15-C16 -62°; S12-N15-C16-C17 152°, 0.90
4: C1-O2-C3-C4 -169°; C10-C11-S12-O13 -53°; C11-S12-N15-C16 57°; S12-N15-C16-C17 -153°, 2.50

Br[C@@H]1CCNC[C@H](CCOCCC[C@@H]2CCCCCSC2)C1:

1: C6-C7-C8-C9 179°; C7-C8-C9-O10 -56°; C8-C9-O10-C11 -179°; C9-O10-C11-C12 -180°; O10-C11-C12-C13 175°, 0.00
2: C6-C7-C8-C9 -60°; C7-C8-C9-O10 -74°; C8-C9-O10-C11 -166°; C9-O10-C11-C12 -65°; O10-C11-C12-C13 -47°, 1.16
3: C6-C7-C8-C9 156°; C7-C8-C9-O10 63°; C8-C9-O10-C11 -175°; C9-O10-C11-C12 173°; O10-C11-C12-C13 -51°, 2.38
4: C6-C7-C8-C9 159°; C7-C8-C9-O10 173°; C8-C9-O10-C11 -156°; C9-O10-C11-C12 103°; O10-C11-C12-C13 -60°, 2.90
5: C6-C7-C8-C9 73°; C7-C8-C9-O10 -178°; C8-C9-O10-C11 -79°; C9-O10-C11-C12 179°; O10-C11-C12-C13 -54°, 3.30

Br[C@@H]1CCNC[C@H](CCOCCC[C@H]2CCCCCSC2)C1:

1: C6-C7-C8-C9 -60°; C7-C8-C9-O10 76°; C8-C9-O10-C11 -178°; C9-O10-C11-C12 176°; O10-C11-C12-C13 -55°, 0.00
2: C6-C7-C8-C9 55°; C7-C8-C9-O10 -78°; C8-C9-O10-C11 163°; C9-O10-C11-C12 -176°; O10-C11-C12-C13 -81°, 0.25
3: C6-C7-C8-C9 171°; C7-C8-C9-O10 -57°; C8-C9-O10-C11 -71°; C9-O10-C11-C12 104°; O10-C11-C12-C13 178°, 4.02
4: C6-C7-C8-C9 176°; C7-C8-C9-O10 -166°; C8-C9-O10-C11 -70°; C9-O10-C11-C12 -169°; O10-C11-C12-C13 57°, 4.07